**Vibrations, calculated (isolated molecules, harmonic)**

**c1nsc(OC[C@H]2CCCOC2)n1, C8H12N2O2S**

Vibrational wavenumbers, cm⁻¹: 36, 43, 50, 131, 174, 238, 256, 283, 312, 355, 426, 447, 464, 530, 566, 592, 598, 661, 764, 776, 827, 872, 879, 886, 915, 925, 934, 994, 1009, 1018, 1061, 1133, 1145, 1164, 1188, 1209, 1221, 1251, 1263, 1293, 1310, 1316, 1322, 1342, 1358, 1382, 1389, 1406, 1412, 1428, 1476, 1485, 1494, 1500, 1503, 1514, 1564, 2955, 2976, 3008, 3043, 3058, 3072, 3077, 3094, 3111, 3114, 3132, 3225
Zero-point energy: 5.577 eV
Entropy at 298.15 K (vibrations below 60 cm^-1 counted as 60): 448.4 J/(mol K)
Rotational constants (GHz): 1.772, 0.329, 0.316

**COCNC(=O)CCN, C5H12N2O2**

Vibrational wavenumbers, cm⁻¹: 41, 80, 89, 124, 173, 192, 218, 297, 301, 356, 394, 484, 555, 587, 696, 771, 840, 862, 922, 946, 967, 1022, 1100, 1109, 1123, 1160, 1173, 1184, 1240, 1269, 1310, 1320, 1354, 1380, 1427, 1431, 1467, 1480, 1497, 1499, 1514, 1520, 1589, 1658, 1746, 3015, 3018, 3034, 3061, 3082, 3083, 3121, 3133, 3145, 3492, 3503, 3588
Zero-point energy: 5.006 eV
Entropy at 298.15 K (vibrations below 60 cm^-1 counted as 60): 419.6 J/(mol K)
Rotational constants (GHz): 2.620, 0.950, 0.800

**NC(=O)COC(=O)OCCC(=O)O, C6H9NO6**

Vibrational wavenumbers, cm⁻¹: 19, 28, 35, 53, 64, 98, 130, 190, 216, 261, 282, 286, 325, 395, 513, 522, 525, 546, 591, 625, 668, 672, 752, 802, 829, 877, 918, 1008, 1029, 1032, 1053, 1104, 1109, 1169, 1178, 1248, 1262, 1294, 1308, 1331, 1380, 1421, 1425, 1450, 1460, 1494, 1513, 1620, 1779, 1816, 1826, 3068, 3086, 3091, 3124, 3146, 3146, 3610, 3752, 3770
Zero-point energy: 4.546 eV
Entropy at 298.15 K (vibrations below 60 cm^-1 counted as 60): 498.8 J/(mol K)
Rotational constants (GHz): 1.713, 0.300, 0.270

**C#CNC(=O)C(=O)c1nnnc(B(O)O)c1C(=O)NC(=O)CC, C11H10BN5O6**

Vibrational wavenumbers, cm⁻¹: 11, 21, 29, 34, 42, 56, 66, 84, 93, 105, 126, 130, 163, 176, 194, 204, 219, 245, 262, 270, 309, 342, 362, 385, 400, 400, 421, 439, 465, 520, 545, 557, 569, 579, 591, 610, 631, 676, 678, 687, 691, 718, 751, 755, 771, 799, 807, 854, 858, 895, 952, 971, 1018, 1026, 1046, 1056, 1067, 1095, 1100, 1106, 1207, 1217, 1249, 1287, 1296, 1314, 1350, 1371, 1419, 1433, 1485, 1494, 1502, 1508, 1518, 1552, 1561, 1576, 1757, 1763, 1787, 1789, 2218, 3051, 3062, 3119, 3137, 3143, 3422, 3473, 3612, 3780, 3853
Zero-point energy: 6.158 eV
Entropy at 298.15 K (vibrations below 60 cm^-1 counted as 60): 666.2 J/(mol K)
Rotational constants (GHz): 0.358, 0.198, 0.147

**CC/C(CBr)=N/O, C4H8BrNO**

Vibrational wavenumbers, cm⁻¹: 42, 65, 145, 216, 235, 301, 342, 394, 445, 513, 610, 679, 796, 806, 906, 965, 1028, 1093, 1108, 1145, 1236, 1263, 1301, 1382, 1424, 1424, 1480, 1484, 1501, 1512, 1704, 3025, 3055, 3060, 3119, 3132, 3139, 3206, 3853
Zero-point energy: 3.294 eV
Entropy at 298.15 K (vibrations below 60 cm^-1 counted as 60): 389.0 J/(mol K)
Rotational constants (GHz): 2.497, 1.001, 0.784